Conformers, computed (isolated molecules, atoms numbered as in the SMILES, hydrogens last, ±0.4 kJ/mol)

c1ccc2c(c1)CS[C@H]1CCSCN[C@H]21:

| conformer | shape | energy above the lowest (kJ/mol) |
| --- | --- | --- |
| 1 | differs in other angles | 0.0 |
| 2 | differs in other angles | 3.2 |
| 3 | differs in other angles | 4.2 |
| 4 | differs in other angles | 9.2 |
| 5 | differs in other angles | 10.3 |

c1ccc2c(c1)NC[C@H]2Nc1ccns1:

| conformer | shape | energy above the lowest (kJ/mol) |
| --- | --- | --- |
| 1 | C8-C9-N10-C11 -69°; C9-N10-C11-C12 160° | 0.0 |
| 2 | C8-C9-N10-C11 -171°; C9-N10-C11-C12 -153° | 2.1 |
| 3 | C8-C9-N10-C11 -67°; C9-N10-C11-C12 160° | 3.2 |
| 4 | C8-C9-N10-C11 -67°; C9-N10-C11-C12 -17° | 3.7 |
| 5 | C8-C9-N10-C11 -162°; C9-N10-C11-C12 -157° | 4.4 |

c1ccc2c(c1)NC[C@H]2O[C@H]1CCC[C@H]2OC[C@H]3CCCC[C@]321:

| conformer | shape | energy above the lowest (kJ/mol) |
| --- | --- | --- |
| 1 | C8-C9-O10-C11 -178°; C9-O10-C11-C12 92°; O10 on C11 equatorial; O16 on C15 equatorial; C22 on C23 axial; C18 on C23 equatorial; C17 on C18 axial; C11 on C23 axial; C15 on C23 equatorial | 0.0 |
| 2 | C8-C9-O10-C11 -101°; C9-O10-C11-C12 67°; O10 on C11 equatorial; O16 on C15 equatorial; C22 on C23 axial; C18 on C23 equatorial; C17 on C18 axial; C11 on C23 axial; C15 on C23 equatorial | 1.4 |
| 3 | C8-C9-O10-C11 -76°; C9-O10-C11-C12 119°; O10 on C11 equatorial; O16 on C15 equatorial; C22 on C23 axial; C18 on C23 equatorial; C17 on C18 axial; C11 on C23 axial; C15 on C23 equatorial | 3.9 |
| 4 | C8-C9-O10-C11 58°; C9-O10-C11-C12 98°; O10 on C11 equatorial; O16 on C15 equatorial; C22 on C23 axial; C18 on C23 equatorial; C17 on C18 axial; C11 on C23 axial; C15 on C23 equatorial | 7.6 |